Bond lengths and angles, calculated (isolated molecules, atoms numbered as in the SMILES, hydrogens last)

NCNC(=O)Cc1cccs1

bond,length (Å)
N1-C2,1.441
C2-N3,1.459
N3-C4,1.350
C4=O5,1.221
C4-C6,1.526
C6-C7,1.494
C7:C8,1.369
C8:C9,1.422
C9:C10,1.365
C10:S11,1.712
S11:C7,1.721
N1-H12,1.011
N1-H13,1.010
C2-H14,1.087
C2-H15,1.087
N3-H16,1.005
C6-H17,1.091
C6-H18,1.089
C8-H19,1.080
C9-H20,1.079
C10-H21,1.076

angle,value (degrees)
N1-C2-N3,115.9
C2-N3-C4,120.2
N3-C4-O5,122.5
N3-C4-C6,117.0
O5-C4-C6,120.5
C4-C6-C7,116.6
C6-C7-C8,128.0
C6-C7-S11,121.4
C8-C7-S11,110.6
C7-C8-C9,113.2
C8-C9-C10,112.3
C9-C10-S11,111.5
C10-S11-C7,92.5

Nc1ccc(CC(=O)NCC=O)cc1

bond,length (Å)
N1-C2,1.396
C2:C3,1.396
C3:C4,1.388
C4:C5,1.395
C5-C6,1.501
C6-C7,1.523
C7=O8,1.220
C7-N9,1.352
N9-C10,1.431
C10-C11,1.499
C11=O12,1.207
C5:C13,1.395
C13:C14,1.388
C14:C2,1.396
N1-H15,1.006
N1-H16,1.006
C3-H17,1.082
C4-H18,1.083
C6-H19,1.090
C6-H20,1.091
N9-H21,1.008
C10-H22,1.094
C10-H23,1.095
C11-H24,1.102
C13-H25,1.083
C14-H26,1.082

angle,value (degrees)
N1-C2-C3,120.6
N1-C2-C14,120.7
C3-C2-C14,118.6
C2-C3-C4,120.5
C3-C4-C5,121.4
C4-C5-C6,121.2
C4-C5-C13,117.7
C6-C5-C13,121.0
C5-C6-C7,116.1
C6-C7-O8,121.5
C6-C7-N9,116.6
O8-C7-N9,121.9
C7-N9-C10,120.5
N9-C10-C11,110.5

Nc1ccc(CC(=O)NCF)cc1

bond,length (Å)
N1-C2,1.395
C2:C3,1.396
C3:C4,1.388
C4:C5,1.394
C5-C6,1.501
C6-C7,1.524
C7=O8,1.213
C7-N9,1.370
N9-C10,1.413
C10-F11,1.390
C5:C12,1.396
C12:C13,1.388
C13:C2,1.397
N1-H14,1.006
N1-H15,1.006
C3-H16,1.082
C4-H17,1.083
C6-H18,1.090
C6-H19,1.090
N9-H20,1.006
C10-H21,1.085
C10-H22,1.086
C12-H23,1.083
C13-H24,1.082

angle,value (degrees)
N1-C2-C3,120.7
N1-C2-C13,120.7
C3-C2-C13,118.6
C2-C3-C4,120.4
C3-C4-C5,121.4
C4-C5-C6,121.2
C4-C5-C12,117.7
C6-C5-C12,121.0
C5-C6-C7,116.7
C6-C7-O8,121.2
C6-C7-N9,116.1
O8-C7-N9,122.7
C7-N9-C10,121.3
N9-C10-F11,111.0